Conformers (calculated, gas phase, atoms numbered as in the SMILES, hydrogens last, from a machine-learned potential, ±0.4 kJ/mol):

O=C1OC[C@H](B(O)O)[C@@H]1O

| conformer | shape | energy above the lowest (kJ/mol) |
| --- | --- | --- |
| 1 | C4-C5-B6-O7 -102°; C5-B6-O7-H14 1°; C5-B6-O8-H15 -177°; C5-C9-O10-H17 -170°; hydrogen bond O7-H···O10 1.90 Å | 0.00 |
| 2 | C4-C5-B6-O7 -37°; C5-B6-O7-H14 -177°; C5-B6-O8-H15 177°; C5-C9-O10-H17 -144° | 20.96 |
| 3 | C4-C5-B6-O7 176°; C5-B6-O7-H14 177°; C5-B6-O8-H15 -179°; C5-C9-O10-H17 -170° | 21.19 |

O=C1OC[C@H](Br)[C@H]1C(F)F

| conformer | shape | energy above the lowest (kJ/mol) |
| --- | --- | --- |
| 1 | C5-C7-C8-F9 -66° | 0.00 |
| 2 | C5-C7-C8-F9 -69° | 0.62 |
| 3 | C5-C7-C8-F9 64° | 9.64 |
| 4 | C5-C7-C8-F9 58° | 11.50 |
| 5 | C5-C7-C8-F9 -178° | 13.41 |

O=C1OC[C@H](Br)[C@H]1[C@@H]1CO1

| conformer | shape | energy above the lowest (kJ/mol) |
| --- | --- | --- |
| 1 | C5-C7-C8-C9 140° | 0.00 |
| 2 | C5-C7-C8-C9 133° | 0.96 |
| 3 | C5-C7-C8-C9 -85° | 8.51 |
| 4 | C5-C7-C8-C9 51° | 8.95 |
| 5 | C5-C7-C8-C9 -94° | 16.66 |

O=C1OC[C@H](Br)[C@@H]1[C@@H]1CO1

| conformer | shape | energy above the lowest (kJ/mol) |
| --- | --- | --- |
| 1 | C5-C7-C8-C9 146° | 0.00 |
| 2 | C5-C7-C8-C9 164° | 6.59 |
| 3 | C5-C7-C8-C9 -118° | 9.73 |
| 4 | C5-C7-C8-C9 -94° | 12.53 |
| 5 | C5-C7-C8-C9 49° | 16.74 |

O=C1OC[C@H](Br)[C@H]1c1ccc([N+](=O)[O-])cc1

| conformer | shape | energy above the lowest (kJ/mol) |
| --- | --- | --- |
| 1 | C5-C7-C8-C9 76°; C10-C11-N12-O13 -2° | 0.00 |
| 2 | C5-C7-C8-C9 -85°; C10-C11-N12-O13 179° | 5.15 |
| 3 | C5-C7-C8-C9 -177°; C10-C11-N12-O13 -178° | 8.70 |

O=C1OC[C@H](Br)[C@@H]1c1ccc([N+](=O)[O-])cc1

| conformer | shape | energy above the lowest (kJ/mol) |
| --- | --- | --- |
| 1 | C5-C7-C8-C9 -98°; C10-C11-N12-O13 -2° | 0.00 |
| 2 | C5-C7-C8-C9 -85°; C10-C11-N12-O13 -177° | 2.56 |